**Geometry and vibrations of CC(=O)c1ccc(Cl)cc1C(C)=O, C10H9ClO2 (calculated, gas phase, Å, at the energy minimum)**

22
CC(=O)c1ccc(Cl)cc1C(C)=O C10H9ClO2
C -2.4999 -0.1224 -1.6155
C -1.0521 0.1895 -1.3395
O -0.4061 0.8826 -2.1014
C -0.4093 -0.3763 -0.1205
C -1.0867 -1.2756 0.7046
C -0.4677 -1.8479 1.8066
C 0.8553 -1.5232 2.0710
Cl 1.6510 -2.2386 3.4254
C 1.5555 -0.6373 1.2619
C 0.9233 -0.0496 0.1722
C 1.7490 0.9290 -0.6300
C 1.4287 2.3915 -0.4762
O 2.7223 0.5362 -1.2307
H -3.1290 0.1651 -0.7737
H -2.6304 -1.1923 -1.7780
H -2.8047 0.4168 -2.5063
H -2.1091 -1.5450 0.4829
H -0.9931 -2.5413 2.4456
H 2.5904 -0.4110 1.4754
H 1.9761 2.7575 0.3949
H 0.3689 2.5628 -0.3124
H 1.7675 2.9295 -1.3561

Vibrational wavenumbers, cm⁻¹: 28, 76, 89, 113, 125, 164, 179, 200, 246, 300, 305, 337, 351, 439, 460, 531, 570, 594, 598, 625, 665, 711, 760, 838, 841, 908, 973, 976, 996, 1036, 1047, 1071, 1114, 1131, 1161, 1267, 1288, 1298, 1321, 1392, 1397, 1421, 1471, 1479, 1481, 1489, 1516, 1603, 1635, 1740, 1763, 3045, 3048, 3120, 3130, 3168, 3172, 3203, 3205, 3219
Zero-point energy: 433.2 kJ/mol
Entropy at 298.15 K (vibrations below 60 cm^-1 counted as 60): 469.4 J/(mol K)
Rotational constants (GHz): 1.083, 0.489, 0.358